Bonds broken and formed (calculated, gas phase, 298.15 K, bond dissociation enthalpies in kcal/mol, machine-learned potential, ±0.5 kcal/mol)

CN1CCN(N(C)C)CC1 + chloromethane (CCl) → methane (C) + CN(C)N1CCN(CCl)CC1: ΔH -10.0 kcal/mol
  broken: H-C in CN1CCN(N(C)C)CC1 92.9, C-Cl in chloromethane (CCl) 83.6
  formed: H-C in methane (C) 104.7, C-Cl in CN(C)N1CCN(CCl)CC1 81.8

CN1CCN(S)CC1 + chlorine (ClCl) → SN1CCN(CCl)CC1 + hydrogen chloride (Cl): ΔH -34.1 kcal/mol
  broken: C-H in CN1CCN(S)CC1 91.1, Cl-Cl in chlorine (ClCl) 57.8
  formed: C-Cl in SN1CCN(CCl)CC1 80.0, H-Cl in hydrogen chloride (Cl) 103.0